# Bond dissociation enthalpies of CS(=O)(=O)c1nccc(CN)n1 (calculated, isolated molecules, 298.15 K, ±0.5 kcal/mol)

bond	radicals formed	bond dissociation enthalpy (kcal/mol)
C-H	CS(=O)(=O)c1nccc([CH]N)n1 + [H] (hydrogen atom)	73.4
C-S	[CH3] (methyl radical) + NCc1ccnc([S](=O)=O)n1	74.0
C-S	C[S](=O)=O + NCc1ccn[c]n1	74.3
C-N	[CH2]c1ccnc(S(C)(=O)=O)n1 + [NH2] (amino radical)	76.6
C-C	CS(=O)(=O)c1n[c]ccn1 + [CH2]N	94.8
N-H	CS(=O)(=O)c1nccc(C[NH])n1 + [H] (hydrogen atom)	99.8
C-H	[CH2]S(=O)(=O)c1nccc(CN)n1 + [H] (hydrogen atom)	105.0
C-H	CS(=O)(=O)c1n[c]cc(CN)n1 + [H] (hydrogen atom)	108.1
C-H	CS(=O)(=O)c1nc[c]c(CN)n1 + [H] (hydrogen atom)	114.8